Geometry, computed (gas phase, Å, at the energy minimum):

CN(C)[C@H]1CCO[C@@H]2[C@H]3CCC[C@]321, C11H19NO:

Rotational constants (GHz): 1.087, 0.773, 0.541

32
CN(C)[C@H]1CCO[C@@H]2[C@H]3CCC[C@]321 C11H19NO
C 0.404 0.451 -0.065
H 1.896 -0.660 2.810
H -1.613 0.346 -1.625
C 1.139 0.171 -1.361
H 2.779 1.587 -1.280
C -2.116 -0.541 -1.248
H 1.045 -1.880 1.012
H 0.305 -0.510 3.562
H 0.072 2.847 -1.839
C 1.789 1.516 -1.730
H 0.430 -0.144 -2.126
H -2.504 -1.108 -2.093
H -0.350 -2.111 2.058
H 1.920 1.629 -2.805
C 0.258 1.950 0.087
H -1.221 -3.232 0.478
C 1.188 1.195 0.982
H -0.625 2.369 0.549
C -1.907 -2.511 0.042
N -1.188 -1.367 -0.491
C 0.846 -0.415 2.623
C 0.869 2.598 -1.136
H 1.874 -0.628 -1.262
O 0.731 0.964 2.278
H -1.339 -0.003 1.105
H -2.966 -0.210 -0.630
H 1.410 3.517 -0.911
H -2.652 -2.226 0.802
C 0.255 -1.359 1.556
H 2.264 1.318 0.891
H -2.432 -3.002 -0.776
C -0.561 -0.552 0.547

CN(C)[C@H]1CCO[C@H]2Cc3nc(OCn4ccnc4)nnc3C[C@H]12, C16H22N6O2:

Rotational constants (GHz): 0.591, 0.097, 0.092

46
CN(C)[C@H]1CCO[C@H]2Cc3nc(OCn4ccnc4)nnc3C[C@H]12 C16H22N6O2
H 4.685 1.206 -2.295
C 0.723 0.110 -0.199
C 2.138 1.229 -2.065
N 4.243 0.164 -4.021
H -3.167 -1.791 4.519
H -1.021 1.147 1.749
C -2.211 -2.100 4.073
H -3.332 1.111 2.966
H -2.488 -1.508 1.651
C -2.229 -0.586 2.188
H 4.327 -2.988 -4.744
H 4.653 2.167 -3.806
H -0.394 -1.560 0.486
H -2.335 -0.310 -0.557
C -1.264 1.537 -0.878
H -0.548 -0.354 5.096
O 2.850 1.817 -3.039
H -5.060 1.135 1.211
C 4.291 -1.915 -4.684
H -1.251 2.521 -0.401
N 0.873 1.649 -1.998
H -0.666 0.845 3.815
C 4.294 -1.138 -3.564
H -1.721 1.669 -1.857
H 4.309 -1.360 -2.513
N 1.995 -0.230 -0.327
H -2.402 -2.916 3.377
C -4.162 0.534 1.086
C 0.153 1.083 -1.048
H -2.086 0.471 4.810
H -4.434 -0.383 0.546
O -3.281 1.307 0.290
N 2.730 0.340 -1.285
H -4.231 -0.408 3.010
H 0.551 -0.776 1.727
N 4.236 -1.135 -5.822
C 4.186 1.364 -3.245
C -3.531 0.186 2.421
C -0.080 -0.581 0.864
H 4.159 0.984 -5.992
C -2.088 0.611 -0.004
C -1.201 0.043 4.320
H -1.578 -2.477 4.875
C 4.206 0.096 -5.384
C -1.320 0.215 1.257
N -1.519 -1.024 3.388

CN(C)[C@H]1CCS[C@H](N)[C@H]1O, C7H16N2OS:

Rotational constants (GHz): 1.251, 0.891, 0.629

27
CN(C)[C@H]1CCS[C@H](N)[C@H]1O C7H16N2OS
H 1.594 0.356 -1.942
S 1.977 1.583 0.718
H -2.966 -0.573 0.872
C 0.642 0.725 -1.561
H -0.055 2.342 -0.305
H -3.127 0.890 -0.720
H -2.377 -0.046 -2.024
H 2.116 -0.055 3.195
H 1.394 2.728 -1.241
O 0.561 -2.187 0.752
C 0.967 -0.939 0.228
H -1.465 -1.393 1.326
H 0.048 1.014 -2.428
H 1.085 -2.303 1.556
C -2.177 0.646 -1.191
N -1.297 0.064 -0.187
H -0.252 -1.237 -1.493
H 0.277 0.287 1.849
N 2.105 -0.573 2.328
H 1.915 -1.068 -0.310
H -2.277 -1.830 -0.177
H -1.766 1.566 -1.599
C 1.221 0.050 1.361
H 3.055 -0.589 1.973
C 0.884 1.944 -0.683
C -0.046 -0.410 -0.792
C -2.035 -0.994 0.497

CN(C)[C@H]1CCS[C@H](N)[C@@H]1O, C7H16N2OS:

Rotational constants (GHz): 1.350, 0.801, 0.669

27
CN(C)[C@H]1CCS[C@H](N)[C@@H]1O C7H16N2OS
C 0.827 0.842 0.631
H 0.283 -3.136 -0.163
H -0.607 -0.478 2.345
C -0.478 -1.421 1.820
C 0.638 -0.286 -1.610
C 0.683 -0.506 -0.097
C -0.628 -2.527 -0.271
H -1.304 -2.070 2.103
N -0.505 -1.228 0.375
H 0.950 0.676 1.700
H -1.060 3.526 1.145
H -1.456 -3.069 0.181
H -1.494 0.056 -1.763
C -0.561 0.540 -2.049
N -0.296 2.883 1.298
S -0.525 2.206 -1.331
H -1.294 1.166 0.690
H 0.459 -1.886 2.162
H 0.633 -1.245 -2.128
H -0.846 -2.417 -1.330
H 0.575 3.371 1.128
O 2.007 1.515 0.233
C -0.397 1.731 0.444
H 1.807 1.942 -0.610
H -0.562 0.683 -3.129
H 1.593 -1.085 0.137
H 1.560 0.213 -1.909

CN(C)[C@H]1CCS[C@@H](N)[C@H]1O, C7H16N2OS:

Rotational constants (GHz): 1.585, 0.713, 0.552

27
CN(C)[C@H]1CCS[C@@H](N)[C@H]1O C7H16N2OS
C 0.836 0.851 -1.062
H 1.576 -2.359 2.074
O -1.182 -1.410 -0.765
H -4.112 0.800 -0.572
C 0.916 -1.517 1.873
C -1.088 -0.322 0.128
H 1.847 1.230 -0.914
C 0.365 0.167 0.220
H 2.957 0.077 1.044
S -1.718 1.508 -1.883
C 2.624 -0.761 0.415
H 3.156 -1.655 0.734
H -1.417 -0.637 1.125
N 1.194 -1.010 0.533
H 2.902 -0.559 -0.614
N -3.413 0.138 -0.265
H 0.423 0.901 1.044
H -3.423 -0.650 -0.901
C -0.045 2.026 -1.458
H 1.084 -0.753 2.646
H -0.336 -1.871 -0.690
H 0.358 2.522 -2.339
H 0.862 0.125 -1.875
C -2.101 0.737 -0.274
H -2.070 1.532 0.476
H -0.107 -1.872 1.954
H -0.088 2.765 -0.654

CN(C)[C@H]1CCS[C@H]2CN[C@H]3CC[C@]321, C11H20N2S:

Rotational constants (GHz): 0.820, 0.622, 0.429

34
CN(C)[C@H]1CCS[C@H]2CN[C@H]3CC[C@]321 C11H20N2S
H -0.643 1.699 -1.563
H -0.141 -2.131 -1.027
C -1.414 -0.704 0.885
C -0.710 1.340 1.256
C 2.278 -1.969 0.495
C -1.339 1.017 -1.060
H -0.502 -1.601 -3.413
H -2.785 2.670 -0.921
S -1.962 -0.122 -2.301
H -0.819 -0.095 2.923
N -1.617 2.411 0.825
H 3.330 0.438 0.258
H -2.399 0.572 2.454
C -0.329 -0.798 -2.698
H 1.578 -2.775 0.291
H 2.073 1.272 1.181
H -1.063 3.192 0.495
H 1.368 -1.763 -1.856
H 1.281 0.559 -0.983
C 2.559 0.311 1.035
C -0.580 0.312 0.061
H 0.251 -0.022 -3.202
C 0.437 -1.329 -1.489
H 3.032 -1.946 -0.307
H 3.054 0.033 1.964
C -1.421 0.261 2.090
C -2.365 1.869 -0.317
H 2.795 -2.205 1.425
H -2.389 -0.925 0.455
N 1.585 -0.705 0.674
C 0.746 -0.243 -0.449
H 0.184 1.768 1.699
H -3.186 1.249 0.047
H -0.889 -1.638 1.072